**Reaction thermochemistry, computed (gas phase, 298.15 K, from a machine-learned potential, ±2 kJ/mol)**

reaction                                        type                                reaction enthalpy (kJ/mol)
NCNC(=O)C(N)N + ClCl -> NCNC(=O)C(N)(N)Cl + Cl  chlorination of a saturated carbon  -141.1
NCNC(=O)C(N)O + O -> NC(O)C(=O)O + NCN          hydrolysis of the C(=O)-N bond      44.6